A distorted molecule, calculated positions (Å) and forces (eV/Å, ±0.009). Atoms in the order of the SMILES, hydrogens last

**C=C[C@H]1C(=O)NC(=O)[C@H]1C#N**

Energy above the relaxed shape: 0.76 eV

{"atoms": ["C", "C", "C", "C", "O", "N", "C", "O", "C", "C", "N", "H", "H", "H", "H", "H", "H"],
 "positions": [[-1.68, 0.34, -1.61], [-1.31, -0.54, -0.68], [0.11, -0.77, -0.27], [1.15, 0.1, -0.99], [1.41, 0.16, -2.13], [1.6, 1.02, 0.05], [1.14, 0.78, 1.23], [1.28, 1.53, 2.19], [0.42, -0.53, 1.22], [-0.66, -0.58, 2.14], [-1.54, -0.66, 2.85], [-1.0, 0.91, -2.23], [-2.66, 0.46, -1.78], [-2.09, -0.97, -0.11], [0.33, -1.82, -0.62], [2.14, 1.84, -0.32], [1.2, -1.24, 1.55]],
 "forces": [[2.54, -0.73, 0.64], [0.56, 1.96, -0.78], [0.8, -1.94, -0.73], [-1.61, 1.19, 3.59], [0.86, 0.02, -1.82], [2.07, 0.35, -6.9], [-0.75, 1.9, 4.25], [-0.16, -0.79, -0.2], [1.11, -1.06, -0.68], [0.13, 0.01, -0.24], [-1.17, -0.1, 0.93], [0.26, -0.01, -0.01], [-3.09, 0.47, -0.64], [-0.45, -0.8, 0.62], [0.01, 0.58, 0.73], [-0.75, -1.05, 1.36], [-0.36, -0.01, -0.11]]}